Computed vibrations (gas phase, harmonic)

CC(=O)Cc1ccc(S(C)(=O)=O)cc1, C10H12O3S

Vibrational wavenumbers, cm⁻¹: 23, 39, 46, 55, 106, 127, 154, 208, 218, 273, 292, 324, 346, 389, 410, 433, 469, 496, 537, 538, 589, 641, 672, 732, 783, 800, 832, 859, 865, 898, 974, 975, 982, 1000, 1025, 1040, 1048, 1119, 1124, 1162, 1189, 1202, 1222, 1261, 1300, 1328, 1343, 1351, 1380, 1397, 1438, 1460, 1462, 1471, 1481, 1487, 1532, 1619, 1646, 1775, 3041, 3060, 3060, 3111, 3124, 3166, 3167, 3176, 3181, 3185, 3208, 3208
Zero-point energy: 5.557 eV
Entropy at 298.15 K (vibrations below 60 cm^-1 counted as 60): 500.5 J/(mol K)
Rotational constants (GHz): 1.655, 0.277, 0.268

CC(=O)Nc1ccc(-c2ccncc2)cc1, C13H12N2O

Vibrational wavenumbers, cm⁻¹: 29, 40, 46, 70, 82, 105, 171, 218, 241, 312, 360, 387, 400, 417, 433, 518, 526, 555, 567, 620, 642, 662, 678, 735, 755, 759, 823, 841, 855, 874, 885, 962, 972, 982, 995, 1004, 1009, 1019, 1029, 1057, 1058, 1092, 1109, 1139, 1204, 1243, 1248, 1256, 1268, 1317, 1325, 1344, 1361, 1406, 1429, 1447, 1478, 1498, 1524, 1547, 1566, 1598, 1637, 1647, 1664, 1764, 3055, 3130, 3165, 3166, 3171, 3173, 3189, 3194, 3198, 3200, 3257, 3639
Zero-point energy: 6.096 eV
Entropy at 298.15 K (vibrations below 60 cm^-1 counted as 60): 496.0 J/(mol K)
Rotational constants (GHz): 2.226, 0.203, 0.189